**Bond dissociation enthalpies, computed (gas phase, 298.15 K, some bonds left out, from a machine-learned potential, ±0.5 kcal/mol)**

**C=CC(N(C)C)S(C)=O**

bond	radicals formed	bond dissociation enthalpy (kcal/mol)
C-C	vinyl radical ([CH]=C) + CN(C)[CH]S(C)=O	89.7
C-N	C=C[CH]S(C)=O + C[N]C	63.5
C-N	C=CC([N]C)S(C)=O + methyl radical ([CH3])	75.0
C-S	C=C[CH]N(C)C + C[S]=O	31.7
C-S	C=CC([S]=O)N(C)C + methyl radical ([CH3])	54.1
C-H	[CH]=CC(N(C)C)S(C)=O + hydrogen atom ([H])	110.9
C-H	C=[C]C(N(C)C)S(C)=O + hydrogen atom ([H])	107.3
C-H	C=C[C](N(C)C)S(C)=O + hydrogen atom ([H])	81.4
C-H	[CH2]N(C)C(C=C)S(C)=O + hydrogen atom ([H])	93.1

**C=CC(N)S(C)=O**

bond	radicals formed	bond dissociation enthalpy (kcal/mol)
C-C	vinyl radical ([CH]=C) + CS(=O)[CH]N	92.5
C-N	C=C[CH]S(C)=O + amino radical ([NH2])	74.6
C-S	C=C[CH]N + C[S]=O	35.0
C-S	C=CC(N)[S]=O + methyl radical ([CH3])	55.6
C-H	[CH]=CC(N)S(C)=O + hydrogen atom ([H])	111.7
C-H	C=[C]C(N)S(C)=O + hydrogen atom ([H])	109.4
C-H	C=C[C](N)S(C)=O + hydrogen atom ([H])	77.7
N-H	C=CC([NH])S(C)=O + hydrogen atom ([H])	101.6
C-H	[CH2]S(=O)C(N)C=C + hydrogen atom ([H])	100.0

**C=CC(NC(C)=O)S(C)=O**

bond	radicals formed	bond dissociation enthalpy (kcal/mol)
C-C	vinyl radical ([CH]=C) + CC(=O)N[CH]S(C)=O	93.4
C-N	C=C[CH]S(C)=O + CC([NH])=O	83.1
C-N	C=CC([NH])S(C)=O + acetyl radical (C[C]=O)	96.6
C-C	C=CC(N[C]=O)S(C)=O + methyl radical ([CH3])	89.8
C-S	C=C[CH]NC(C)=O + C[S]=O	35.9
C-S	C=CC(NC(C)=O)[S]=O + methyl radical ([CH3])	57.2
C-H	[CH]=CC(NC(C)=O)S(C)=O + hydrogen atom ([H])	112.4
C-H	C=[C]C(NC(C)=O)S(C)=O + hydrogen atom ([H])	108.9
C-H	C=C[C](NC(C)=O)S(C)=O + hydrogen atom ([H])	83.9
C-H	[CH2]C(=O)NC(C=C)S(C)=O + hydrogen atom ([H])	99.7
C-H	[CH2]S(=O)C(C=C)NC(C)=O + hydrogen atom ([H])	101.3

**C=CC(OC(F)(F)F)S(C)=O**

bond	radicals formed	bond dissociation enthalpy (kcal/mol)
C-C	vinyl radical ([CH]=C) + CS(=O)[CH]OC(F)(F)F	101.9
C-O	C=C[CH]S(C)=O + [O]C(F)(F)F	81.1
C-F	C=CC(O[C](F)F)S(C)=O + fluorine atom ([F])	128.3
C-S	C=C[CH]OC(F)(F)F + C[S]=O	35.9
C-S	C=CC(OC(F)(F)F)[S]=O + methyl radical ([CH3])	56.2
C-H	[CH]=CC(OC(F)(F)F)S(C)=O + hydrogen atom ([H])	112.3
C-H	C=[C]C(OC(F)(F)F)S(C)=O + hydrogen atom ([H])	109.7
C-H	C=C[C](OC(F)(F)F)S(C)=O + hydrogen atom ([H])	86.3
C-H	[CH2]S(=O)C(C=C)OC(F)(F)F + hydrogen atom ([H])	101.9